Reaction energies, calculated (gas phase, 298.15 K, ±3 kJ/mol)

reaction: type, ΔH (kJ/mol), Gibbs energy of reaction (kJ/mol), log10 K
COC(=O)CNS(=O)(=O)CC(C)(C)C + C (methane) → CNS(=O)(=O)CC(C)(C)C + COC(C)=O (methyl acetate): exchange of groups with methane, 13.4, -1.4, 0.3
COC(=O)CNS(=O)(=O)CC(C)(C)C + C (methane) → CCNS(=O)(=O)CC(C)(C)C + COC=O (methyl formate): exchange of groups with methane, 34.4, 24.4, -4.3
COC(=O)CNS(=O)(=O)CC(C)C + ClCl (chlorine) → COC(=O)CNS(=O)(=O)CC(C)CCl + Cl (hydrogen chloride): chlorination of a saturated carbon, -121.3, -117.2, 20.5
COC(=O)CNS(=O)(=O)CC(C)C + C (methane) → CCC (propane) + CCS(=O)(=O)NCC(=O)OC: exchange of groups with methane, 14.0, 5.9, -1.0